## Computed heats of reaction (gas phase, 298.15 K, ±0.6 kcal/mol)

| reaction | heat of reaction (kcal/mol) | ΔG (kcal/mol) |
| --- | --- | --- |
| CSC=O + chlorine, ClCl -> O=CSCCl + hydrogen chloride, Cl | -24.4 | -23.7 |
| CSC=O + hydrogen peroxide, OO -> CSC(=O)O + water, O | -83.0 | -81.6 |
| CSC=O + hydrogen peroxide, OO -> CS(=O)C=O + water, O | -38.6 | -37.6 |
| O=COCC1CCC1 + chlorine, ClCl -> O=COC(Cl)C1CCC1 + hydrogen chloride, Cl | -30.9 | -30.2 |
| O=COCC1CCC1 + hydrogen, [H][H] -> CCCCCOC=O | -34.2 | -27.1 |
| O=COCC1CCC1 + hydrogen peroxide, OO -> O=C(O)OCC1CCC1 + water, O | -81.4 | -79.8 |
| O=COCC1CCC1 + water, O -> formic acid, O=CO + hydroxymethylcyclobutane, OCC1CCC1 | 4.8 | 3.5 |
| NCc1csnn1 + nitric acid, O[N+](=O)[O-] -> NCc1nnsc1[N+](=O)[O-] + water, O | -20.0 | -18.4 |
| NCc1csnn1 + chlorine, ClCl -> NCc1nnsc1Cl + hydrogen chloride, Cl | -23.3 | -22.9 |
| NCc1csnn1 + methane, C -> methylamine, CN + Cc1csnn1 | 4.1 | 1.9 |
| NCc1csnn1 + chlorine, ClCl -> NC(Cl)c1csnn1 + hydrogen chloride, Cl | -32.6 | -31.9 |
| C=CC=NC(=O)CC=O + water, O -> CC(O)C=NC(=O)CC=O | -10.4 | 1.0 |
| C=CC=NC(=O)CC=O + hydrogen bromide, Br -> O=CCC(=O)N=CCCBr | -14.0 | -3.5 |
| C=CC=NC(=O)CC=O + water, O -> C=CC=NC(=O)CC(O)O | -10.7 | 1.5 |
| C=CC=NC(=O)CC=O + methane, C -> C=CC=NC(C)=O + acetaldehyde, CC=O | 0.4 | -1.9 |